**Enthalpies of isomers (computed, isolated molecules, 298.15 K, ±1.1 kJ/mol)**

C6H9N

| isomer | enthalpy above the lowest of these (kJ/mol) |
| --- | --- |
| C=C(C)CCC#N | 0 |
| C=CC[C@H](C)C#N | 9 |
| CC#CC/C=N/C | 150 |
| C#CC/C(C)=N/C | 156 |

C15H20

| isomer | enthalpy above the lowest of these (kJ/mol) |
| --- | --- |
| c1ccc(C[C@H]2C[C@@H]3CCC[C@H]2C3)cc1 | 0 |
| c1ccc(C[C@H]2C[C@H]3CCC[C@@H]2C3)cc1 | 6 |

C9H13N

| isomer | enthalpy above the lowest of these (kJ/mol) |
| --- | --- |
| C#C/C=C\N[C@H](C=C)CC | 0 |
| C#C/C=C/N[C@H](C=C)CC | 11 |

C10H11N3O4

| isomer | enthalpy above the lowest of these (kJ/mol) |
| --- | --- |
| CC(=O)NC/C(=N\O)c1ccc([N+](=O)[O-])cc1 | 0 |
| CC(=O)NC/C(=N/O)c1ccc([N+](=O)[O-])cc1 | 11 |